A relaxed molecule: computed positions (Å); atoms in the order of the SMILES, hydrogens last

atom x y z
Br1 -4.599 -3.182 -1.837
C2 -3.966 -1.934 -0.586
C3 -2.744 -1.395 -0.661
C4 -2.259 -0.438 0.308
C5 -1.024 0.103 0.250
C6 -0.551 1.085 1.198
C7 0.698 1.589 1.272
C8 1.848 1.170 0.483
C9 2.194 -0.074 0.006
C10 3.420 -0.077 -0.706
C11 3.999 1.161 -0.757
S12 3.057 2.327 0.060
H13 -4.678 -1.700 0.191
H14 -2.082 -1.677 -1.470
H15 -2.928 -0.158 1.115
H16 -0.365 -0.185 -0.559
H17 -1.287 1.470 1.894
H18 0.878 2.385 1.983
H19 1.607 -0.958 0.200
H20 3.859 -0.957 -1.150
H21 4.922 1.443 -1.232

Bonds of each atom but hydrogen, with their lengths:
Br1: C2 1.877
C2: Br1 1.877, C3 1.338, H13 1.080
C3: C2 1.338, C4 1.446, H14 1.083
C4: C3 1.446, C5 1.350, H15 1.085
C5: C4 1.350, C6 1.445, H16 1.082
C6: C5 1.445, C7 1.349, H17 1.084
C7: C6 1.349, C8 1.456, H18 1.082
C8: C7 1.456, C9 1.377, S12 1.726
C9: C8 1.377, C10 1.418, H19 1.079
C10: C9 1.418, C11 1.368, H20 1.079
C11: C10 1.368, S12 1.707, H21 1.076
S12: C8 1.726, C11 1.707

Double bonds: C2=C3, C4=C5, C6=C7
Aromatic bonds: C8:C9, C8:S12, C9:C10, C10:C11, C11:S12

C2=C3 E: Br1 and C4 on opposite sides
C4=C5 E: C3 and C6 on opposite sides
C6=C7 Z: C5 and C8 on the same side

SMILES: Br/C=C/C=C/C=C\c1cccs1